**Calculated conformers (gas phase, atoms numbered as in the SMILES, hydrogens last, ±0.1 kcal/mol)**

**CN(C)c1nccc(OC(=O)C(=O)c2nnn[nH]2)n1**

| conformer | shape | energy above the lowest (kcal/mol) |
| --- | --- | --- |
| 1 | C1-N2-C4-N5 -9°; C7-C8-O9-C10 157°; C8-O9-C10-O11 146°; O9-C10-C12-O13 -39°; C10-C12-C14-N15 -164°; hydrogen bond N18-H···O11 2.23 Å | 0.00 |
| 2 | C1-N2-C4-N5 10°; C7-C8-O9-C10 -157°; C8-O9-C10-O11 -147°; O9-C10-C12-O13 38°; C10-C12-C14-N15 163°; hydrogen bond N18-H···O11 2.22 Å | 0.00 |
| 3 | C1-N2-C4-N5 10°; C7-C8-O9-C10 -156°; C8-O9-C10-O11 -157°; O9-C10-C12-O13 55°; C10-C12-C14-N15 12° | 0.31 |
| 4 | C1-N2-C4-N5 -169°; C7-C8-O9-C10 -156°; C8-O9-C10-O11 -158°; O9-C10-C12-O13 57°; C10-C12-C14-N15 9° | 0.38 |
| 5 | C1-N2-C4-N5 -165°; C7-C8-O9-C10 -160°; C8-O9-C10-O11 -161°; O9-C10-C12-O13 -137°; C10-C12-C14-N15 -2° | 1.11 |

**CN(C)c1nccc(OCP(C)C)n1**

| conformer | shape | energy above the lowest (kcal/mol) |
| --- | --- | --- |
| 1 | C1-N2-C4-N5 -12°; C7-C8-O9-C10 178°; C8-O9-C10-P11 -100°; O9-C10-P11-C12 -51° | 0.00 |
| 2 | C1-N2-C4-N5 167°; C7-C8-O9-C10 179°; C8-O9-C10-P11 178°; O9-C10-P11-C12 -51° | 0.11 |
| 3 | C1-N2-C4-N5 -166°; C7-C8-O9-C10 180°; C8-O9-C10-P11 -178°; O9-C10-P11-C12 52° | 0.13 |
| 4 | C1-N2-C4-N5 -13°; C7-C8-O9-C10 176°; C8-O9-C10-P11 -81°; O9-C10-P11-C12 -178° | 1.43 |
| 5 | C1-N2-C4-N5 -13°; C7-C8-O9-C10 -177°; C8-O9-C10-P11 82°; O9-C10-P11-C12 175° | 1.44 |

**CN(C)c1nccc(S(=O)(=O)c2cnncc2CCO)c1S**

| conformer | shape | energy above the lowest (kcal/mol) |
| --- | --- | --- |
| 1 | C1-N2-C4-N5 20°; C7-C8-S9-O10 4°; C8-S9-C12-C13 -111°; C16-C17-C18-C19 -77°; C17-C18-C19-O20 -52°; hydrogen bond O20-H···O10 1.99 Å | 0.00 |
| 2 | C1-N2-C4-N5 -108°; C7-C8-S9-O10 1°; C8-S9-C12-C13 -120°; C16-C17-C18-C19 79°; C17-C18-C19-O20 -67° | 0.71 |
| 3 | C1-N2-C4-N5 -108°; C7-C8-S9-O10 2°; C8-S9-C12-C13 -113°; C16-C17-C18-C19 -84°; C17-C18-C19-O20 65° | 0.77 |
| 4 | C1-N2-C4-N5 -19°; C7-C8-S9-O10 -134°; C8-S9-C12-C13 120°; C16-C17-C18-C19 -78°; C17-C18-C19-O20 -179° | 1.04 |
| 5 | C1-N2-C4-N5 106°; C7-C8-S9-O10 -7°; C8-S9-C12-C13 -115°; C16-C17-C18-C19 -85°; C17-C18-C19-O20 63° | 1.93 |

**CN(C)c1nccc2cnsc12**

| conformer | shape | energy above the lowest (kcal/mol) |
| --- | --- | --- |
| 1 | C1-N2-C4-N5 137° | 0.00 |
| 2 | C1-N2-C4-N5 -1° | 0.04 |

**CN(C)c1ncccc1[C@H](O)[C@H]1CCCC[C@@H]1CO**

| conformer | shape | energy above the lowest (kcal/mol) |
| --- | --- | --- |
| 1 | C1-N2-C4-N5 25°; C8-C9-C10-O11 18°; C9-C10-O11-H30 158°; C9-C10-C12-C13 53°; C16-C17-C18-O19 155°; C10 on C12 equatorial; C18 on C17 equatorial; hydrogen bond O11-H···O19 2.02 Å | 0.00 |
| 2 | C1-N2-C4-N5 -55°; C8-C9-C10-O11 -158°; C9-C10-O11-H30 -32°; C9-C10-C12-C13 60°; C16-C17-C18-O19 -71°; C10 on C12 equatorial; C18 on C17 equatorial | 0.34 |
| 3 | C1-N2-C4-N5 -53°; C8-C9-C10-O11 -156°; C9-C10-O11-H30 -34°; C9-C10-C12-C13 55°; C16-C17-C18-O19 57°; C10 on C12 equatorial; C18 on C17 equatorial | 1.63 |
| 4 | C1-N2-C4-N5 69°; C8-C9-C10-O11 -157°; C9-C10-O11-H30 -34°; C9-C10-C12-C13 58°; C16-C17-C18-O19 -65°; C10 on C12 equatorial; C18 on C17 equatorial | 1.82 |
| 5 | C1-N2-C4-N5 -102°; C8-C9-C10-O11 20°; C9-C10-O11-H30 67°; C9-C10-C12-C13 61°; C16-C17-C18-O19 55°; C10 on C12 equatorial; C18 on C17 equatorial | 3.29 |

**CN(C)c1ncccc1[C@H](O)[C@@H]1CCCC[C@H]1CO**

| conformer | shape | energy above the lowest (kcal/mol) |
| --- | --- | --- |
| 1 | C1-N2-C4-N5 61°; C8-C9-C10-O11 -126°; C9-C10-O11-H30 -55°; C9-C10-C12-C13 -73°; C16-C17-C18-O19 76°; C10 on C12 equatorial; C18 on C17 equatorial | 0.00 |
| 2 | C1-N2-C4-N5 72°; C8-C9-C10-O11 -152°; C9-C10-O11-H30 -39°; C9-C10-C12-C13 59°; C16-C17-C18-O19 -62°; C10 on C12 equatorial; C18 on C17 equatorial | 0.29 |
| 3 | C1-N2-C4-N5 -37°; C8-C9-C10-O11 -116°; C9-C10-O11-H30 -119°; C9-C10-C12-C13 -42°; C16-C17-C18-O19 76°; C10 on C12 equatorial; C18 on C17 equatorial; hydrogen bond O11-H···O19 1.97 Å | 1.33 |
| 4 | C1-N2-C4-N5 -76°; C8-C9-C10-O11 -142°; C9-C10-O11-H30 -40°; C9-C10-C12-C13 -51°; C16-C17-C18-O19 -177°; hydrogen bond O19-H···O11 2.03 Å | 1.71 |
| 5 | C1-N2-C4-N5 -99°; C8-C9-C10-O11 35°; C9-C10-O11-H30 177°; C9-C10-C12-C13 62°; C16-C17-C18-O19 -179° | 2.05 |